Geometry, calculated (gas phase, Å, at the energy minimum):

23
C10H9FO3
H 1.398 -0.824 -3.943
O 1.124 -0.806 0.969
C 0.483 2.104 4.216
H -2.742 -1.664 -3.349
H 1.698 -0.529 -1.480
C -0.686 -1.246 -3.749
H 0.402 1.226 4.855
C 0.724 -0.757 -1.891
O 2.069 1.970 2.407
C 0.503 0.447 0.979
H 1.165 2.820 4.659
C -0.364 -0.903 -1.032
C -0.213 -0.694 0.427
C -1.611 -1.235 -1.556
H -0.510 2.533 4.113
C 1.004 1.686 2.878
H 0.954 1.208 0.356
C 0.568 -0.927 -3.261
O 0.089 0.908 2.229
F -0.842 -1.414 -5.072
C -1.784 -1.406 -2.924
H -0.975 -1.134 1.060
H -2.456 -1.363 -0.892
SMILES: CC(=O)O[C@H]1O[C@@H]1c1ccc(F)cc1

22
C9H9NO3
C 1.560 0.390 -2.203
C 2.350 -0.368 -3.059
C -1.609 1.652 3.865
H -2.422 2.269 3.487
C -0.575 0.046 0.772
O -0.790 1.011 1.753
H -0.381 1.603 -0.727
O -1.581 -0.071 -0.192
H 3.172 0.092 -3.592
H -0.518 -2.102 -1.282
N 2.161 -1.670 -3.285
H -1.884 1.237 4.828
C 1.145 -2.252 -2.642
C 0.299 -1.586 -1.764
H 1.763 1.443 -2.066
H -0.726 2.279 3.951
H 1.002 -3.306 -2.839
C -0.325 0.531 -0.579
C -1.364 0.537 2.899
H -0.160 -0.881 1.143
O -1.629 -0.620 3.064
C 0.513 -0.232 -1.532
SMILES: CC(=O)O[C@H]1O[C@@H]1c1ccncc1

31
C10H20O
C -0.189 0.922 -1.547
H 0.842 2.158 -0.101
H 1.755 -2.286 1.419
H 0.704 -0.954 -2.192
C -0.943 2.088 -2.198
H -2.087 0.026 -1.146
C -0.550 -1.753 2.687
O -1.488 0.912 0.657
C 1.008 -1.843 0.759
H 1.731 0.691 -0.544
H -0.313 2.580 -2.939
H 0.447 -2.655 0.293
H 1.387 0.825 1.490
H 1.636 2.032 -1.674
H -1.943 -1.125 0.807
H -1.848 1.740 -2.697
H 0.163 0.871 2.749
C 0.077 -0.929 1.555
C 0.844 0.219 2.205
H 1.530 -1.301 -0.028
H -0.740 -0.494 -3.100
H 1.564 -0.194 2.912
H 0.784 0.345 -3.387
H -1.229 2.824 -1.446
C -1.181 0.282 -0.593
C -1.085 -0.467 0.675
H 0.222 -2.109 3.368
H -1.082 -2.621 2.293
C 1.080 1.477 -0.917
C 0.161 -0.111 -2.617
H -1.257 -1.150 3.257
SMILES: CC(C)(C)[C@H]1O[C@H]1C(C)(C)C

31
C10H20O
H 0.161 0.563 1.438
H -2.073 0.718 1.592
C 2.384 -0.884 -0.825
C 2.892 0.403 1.247
H 2.510 -2.310 1.516
C 1.594 -1.731 1.392
H -1.612 2.212 0.760
H -3.345 1.471 -1.805
H 2.540 0.709 2.234
H 1.744 -1.630 -1.296
H 3.080 1.301 0.659
C 0.570 0.299 0.466
H -2.009 0.759 -2.715
H 3.834 -0.132 1.374
H 2.449 -0.015 -1.479
H -1.765 2.269 -1.830
H -0.081 -0.343 -1.519
C -2.268 1.302 -1.805
H 3.380 -1.316 -0.727
H -3.632 -0.712 -0.507
H -2.313 -1.418 -1.442
O 0.513 1.385 -0.469
C 1.861 -0.485 0.551
H 0.849 -2.371 0.915
H 1.228 -1.464 2.385
C -0.361 0.264 -0.661
C -2.550 -0.842 -0.546
C -2.216 1.308 0.687
C -1.851 0.514 -0.562
H -3.265 1.600 0.645
H -2.247 -1.427 0.324
SMILES: CC(C)(C)[C@H]1O[C@@H]1C(C)(C)C

22
C7H11F3O
C -0.046 0.107 0.732
C -0.587 0.257 -0.672
H -2.275 1.415 0.058
C 0.112 1.456 -1.310
H 1.186 1.284 -1.393
C 1.897 -0.572 2.276
C 0.987 -0.851 1.115
H -0.137 0.996 1.348
C -2.087 0.528 -0.549
H -0.877 -0.891 -2.465
H -2.592 -0.318 -0.084
H 1.427 -1.522 0.387
H -2.523 0.693 -1.534
O -0.366 -1.095 1.450
F 1.368 0.280 3.151
F 3.048 -0.047 1.834
H -0.747 -1.879 -1.009
H -0.044 2.362 -0.722
C -0.359 -0.994 -1.512
H -0.283 1.632 -2.310
F 2.198 -1.694 2.935
H 0.699 -1.146 -1.727
SMILES: CC(C)(C)[C@H]1O[C@@H]1C(F)(F)F

22
C7H12F2O
C -0.617 -1.334 -0.394
H -1.539 -1.285 0.184
H 1.217 -0.674 -2.304
H -0.818 -1.910 -1.298
H -0.326 -1.248 2.156
O -1.095 1.110 1.331
H 0.711 1.618 2.332
F 1.659 -1.009 2.102
C 1.248 -0.030 -1.425
H 0.140 -1.875 0.171
H -2.126 0.729 -1.350
F 0.410 -0.359 3.770
H 1.971 -0.444 -0.721
C -0.049 1.045 0.355
H -0.822 1.648 -2.111
C 0.231 0.819 1.775
C -1.133 0.653 -1.793
H 1.600 0.953 -1.742
C -0.140 0.058 -0.791
C 0.430 -0.517 2.421
H 0.246 2.033 0.007
H -1.198 0.019 -2.677
SMILES: CC(C)(C)[C@H]1O[C@H]1C(F)F